Distorted molecules: calculated forces (kJ/mol/Å, ±0.9) and positions (Å); atoms in the order of the SMILES, hydrogens last

C#Cc1ccnc(-c2ccco2)n1

Energy above the relaxed shape: 453.8 kJ/mol

atom Fx Fy Fz x y z
C1 28.8 157.3 55.8 -0.481 -2.735 -3.457
C2 91.8 253.0 257.0 -0.271 -1.741 -2.865
C3 -238.6 -126.5 240.5 0.001 -0.593 -2.022
C4 223.5 362.4 -350.1 0.077 0.605 -2.582
C5 -178.2 -462.6 -2.4 0.447 1.782 -1.848
N6 107.4 439.1 67.9 0.448 1.581 -0.564
C7 79.5 -161.1 147.0 0.053 0.492 0.007
C8 -298.1 -601.4 -290.1 0.139 0.493 1.525
C9 151.8 -172.7 -1301.9 -0.354 -0.678 2.418
C10 -243.2 -863.8 919.3 -0.094 -0.138 3.540
C11 264.9 689.7 -10.9 0.139 1.062 3.462
O12 -50.1 85.8 -154.8 0.410 1.516 2.258
N13 50.0 -120.5 -24.6 -0.203 -0.638 -0.655
H14 -82.4 -415.9 -214.2 -0.641 -3.608 -3.843
H15 -33.0 20.8 45.1 0.178 0.617 -3.679
H16 47.1 148.4 -37.9 0.653 2.686 -2.315
H17 7.0 287.7 270.3 -0.454 -1.735 1.751
H18 22.2 134.7 -30.1 -0.254 -0.779 4.444
H19 49.7 345.5 414.2 0.203 1.818 4.062

c1ccc([C@@H]2C=C[C@@H](c3ccccc3)C=C2)cc1

Energy above the relaxed shape: 182.5 kJ/mol

atom Fx Fy Fz x y z
C1 -156.0 146.7 -53.1 5.035 -0.630 -1.747
C2 279.8 -8.8 -103.1 4.610 -1.826 -1.219
C3 -536.0 263.0 78.0 3.443 -2.021 -0.670
C4 240.4 73.5 85.0 2.457 -0.938 -0.713
C5 14.5 -328.7 -117.6 1.101 -0.970 -0.056
C6 -231.9 84.7 -7.4 0.096 -0.834 -1.127
C7 127.0 -18.9 56.4 -0.941 0.052 -1.049
C8 149.3 130.0 -75.5 -1.111 1.023 0.123
C9 -11.5 215.8 -133.9 -2.467 0.917 0.740
C10 -158.4 -270.4 162.7 -2.878 -0.263 1.216
C11 4.8 68.6 6.5 -4.183 -0.450 1.775
C12 91.0 -235.9 -30.3 -5.074 0.664 1.807
C13 -142.8 61.4 116.0 -4.628 1.818 1.188
C14 278.2 124.6 -166.0 -3.389 1.989 0.700
C15 -413.9 374.3 -9.6 -0.008 0.821 1.181
C16 627.7 -153.3 372.2 0.836 -0.106 1.051
C17 -58.5 53.3 -115.4 2.892 0.294 -1.202
C18 -63.7 -23.3 130.9 4.161 0.448 -1.824
H19 164.5 -17.4 -56.0 5.959 -0.501 -2.199
H20 117.9 -108.3 5.5 5.251 -2.647 -1.278
H21 -11.1 -150.4 48.6 3.104 -2.898 -0.221
H22 -50.7 44.2 -27.6 1.102 -2.017 0.351
H23 5.0 1.7 -28.0 0.161 -1.521 -1.953
H24 -1.0 -29.4 -13.4 -1.662 0.190 -1.842
H25 -34.4 -145.0 68.3 -0.975 2.092 -0.313
H26 -23.1 30.0 3.5 -2.197 -1.121 1.193
H27 14.7 81.2 -40.1 -4.456 -1.433 2.209
H28 44.9 29.5 -6.8 -6.089 0.532 2.191
H29 -88.6 76.5 -22.5 -5.234 2.679 1.247
H30 -67.3 -195.2 115.0 -3.065 2.993 0.187
H31 7.7 -81.6 -59.8 -0.047 1.529 2.039
H32 -200.6 10.8 -193.1 1.688 -0.188 1.919
H33 87.9 -75.4 13.6 2.141 1.129 -1.238
H34 -5.8 -27.8 -3.1 4.467 1.416 -2.212